Enthalpies of isomers, computed (isolated molecules, 298.15 K)

C7H8ClNS (±0.02 eV):

isomer: enthalpy above the lowest of these (eV)
- ClCC/N=C/c1cccs1: 0.587
- C/N=C(\Cl)Cc1cccs1: 0.518
- Sc1cccc(NCCl)c1: 0.000

C11H10ClNO2 (±0.011 eV):

- C=C(/C=C\CCl)c1ccc([N+](=O)[O-])cc1: 0.090
- C=C(/C=C/CCl)c1ccc([N+](=O)[O-])cc1: 0.000

C12H16 (±0.02 eV):

- C#CC[C@H]1C=CCC[C@@H]1C1CC1: 3.059
- C#CC[C@H]1CCC=C[C@@H]1C1CC1: 3.045
- C=CC[C@@H]1C=C[C@H](C(=C)C)C=C1: 2.138
- CC[C@H](c1ccccc1)C1CC1: 0.937
- Cc1cccc(CCC2CC2)c1: 0.880
- CC[C@H]1C[C@@H]1c1ccc(C)cc1: 0.774
- C=Cc1ccccc1C(C)(C)C: 0.714
- C=CC[C@H](C)Cc1ccccc1: 0.649
- CCC/C=C/Cc1ccccc1: 0.647
- C=C(C)CCCc1ccccc1: 0.568
- CC(C)(C)/C=C/c1ccccc1: 0.406
- c1ccc2c(c1)CCCCCC2: 0.000

C13H15NO2 (±0.011 eV):

- O=C(/C=C(/O)C1CCC1)Cc1ccncc1: 0.425
- O=C(/C=C(\O)C1CCC1)Cc1ccncc1: 0.000

C5H10BrOP (±0.008 eV):

- CP(C)C/C(O)=C\Br: 0.138
- CP(C)C/C(O)=C/Br: 0.000

C5H9NO2S (±0.018 eV):

- CS(=O)(=O)CC#CCN: 2.491
- CC(=O)/C=N/C[S@](C)=O: 1.794
- CC(=O)N/C=C\[S@](C)=O: 0.984
- CC(=O)N/C=C\OCS: 0.889
- CSCC(=O)C(=O)CN: 0.881
- COC(=O)C/N=C/SC: 0.844
- CSC/N=C\OC(C)=O: 0.688
- NC/C(O)=C/C(=O)CS: 0.596
- CSC/N=C/CC(=O)O: 0.477
- CN(/C=C/C(=O)O)CS: 0.434
- CSCC(=O)/C=C(/N)O: 0.039
- CC(=O)NCC(=O)CS: 0.000